# Tautomeric equilibria (calculated, gas phase, 298.15 K, from a machine-learned potential, ±0.6 kcal/mol)

| tautomer A | tautomer B | ΔH (A to B) (kcal/mol) | ΔG (A to B) (kcal/mol) |
| --- | --- | --- | --- |
| NC(=O)C1CC(N)CCC1=O | N=C(O)C1CC(N)CC=C1O | 23.0 | 22.8 |
| NC(=O)C1CC(N)CCC1=O | NC(=O)C1=C(O)CCC(N)C1 | -1.0 | -0.9 |
| NC(=O)C1CC(N)CCC1=O | N=C(O)C1=C(O)CCC(N)C1 | 13.8 | 14.3 |
| NC(=O)C1CC(N)CCC1=O | NC(O)=C1CC(N)CC=C1O | 26.9 | 26.6 |
| NC(=O)C1CC(O)CCC1=O | NC(=O)C1=C(O)CCC(O)C1 | -1.0 | -1.4 |
| NC(=O)C1CC(O)CCC1=O | N=C(O)C1CC(O)CC=C1O | 21.0 | 21.5 |
| NC(=O)C1CC(O)CCC1=O | N=C(O)C1=C(O)CCC(O)C1 | 13.7 | 13.7 |
| NC(=O)C1CC(O)CCC1=O | NC(O)=C1CC(O)CCC1=O | 3.7 | 2.6 |
| NC(=O)C1CC(S)CCC1=O | N=C(O)C1CC(S)CCC1=O | 13.0 | 13.9 |
| NC(=O)C1CC(S)CCC1=O | NC(O)=C1CC(S)CC=C1O | 26.9 | 27.4 |
| NC(=O)C1CC(S)CCC1=O | NC(O)=C1CC(S)CCC1=O | 3.0 | 3.8 |
| NC(=O)C1CC(S)CCC1=O | N=C(O)C1CC(S)CC=C1O | 22.1 | 22.5 |
| NC(=O)C1CCC(=O)C(C(=O)O)C1 | NC(O)=C1CCC(O)=C(C(=O)O)C1 | 21.0 | 21.2 |
| NC(=O)C1CCC(=O)C(C(=O)O)C1 | NC(=O)C1CC=C(O)C(=C(O)O)C1 | 25.6 | 24.8 |
| NC(=O)C1CCC(=O)C(C(=O)O)C1 | N=C(O)C1CC=C(O)C(=C(O)O)C1 | 36.8 | 36.8 |
| NC(=O)C1CCC(=O)C(C(=O)O)C1 | N=C(O)C1CCC(O)=C(C(=O)O)C1 | 8.7 | 9.3 |
| NC(=O)C1CCC(=O)C(C(F)(F)F)C1 | N=C(O)C1CCC(O)=C(C(F)(F)F)C1 | 17.9 | 18.2 |
| NC(=O)C1CCC(=O)C(C(F)(F)F)C1 | NC(=O)C1CCC(O)=C(C(F)(F)F)C1 | 6.5 | 5.9 |
| NC(=O)C1CCC(=O)C(C(F)(F)F)C1 | NC(=O)C1CC=C(O)C(C(F)(F)F)C1 | 8.3 | 7.8 |
| NC(=O)C1CCC(=O)C(C(F)(F)F)C1 | N=C(O)C1CCC(=O)C(C(F)(F)F)C1 | 12.3 | 12.4 |
| NC(=O)C1CCC(=O)C(C(N)=O)C1 | NC(=O)C1=C(O)CCC(=C(N)O)C1 | 22.6 | 21.6 |
| NC(=O)C1CCC(=O)C(C(N)=O)C1 | N=C(O)C1CC(C(N)=O)CCC1=O | 14.5 | 13.7 |
| NC(=O)C1CCC(=O)C(C(N)=O)C1 | N=C(O)C1=C(O)CCC(=C(N)O)C1 | 37.8 | 37.4 |
| NC(=O)C1CCC(=O)C(C(N)=O)C1 | NC(O)=C1CCC(=O)C(=C(N)O)C1 | 27.5 | 26.6 |
| NC(=O)C1CCC(=O)C(C2CC2)C1 | NC(O)=C1CCC(=O)C(C2CC2)C1 | 23.3 | 23.2 |
| NC(=O)C1CCC(=O)C(C2CC2)C1 | N=C(O)C1CC=C(O)C(C2CC2)C1 | 20.4 | 21.0 |
| NC(=O)C1CCC(=O)C(C2CC2)C1 | N=C(O)C1CCC(O)=C(C2CC2)C1 | 17.9 | 18.4 |
| NC(=O)C1CCC(=O)C(C2CC2)C1 | NC(O)=C1CC=C(O)C(C2CC2)C1 | 32.5 | 32.8 |
| NC(=O)C1CCC(=O)C(C=O)C1 | N=C(O)C1CCC(=O)C(C=O)C1 | 12.4 | 12.7 |
| NC(=O)C1CCC(=O)C(C=O)C1 | NC(O)=C1CCC(O)=C(C=O)C1 | 19.8 | 20.9 |
| NC(=O)C1CCC(=O)C(C=O)C1 | NC(O)=C1CCC(=O)C(=CO)C1 | 20.4 | 21.5 |
| NC(=O)C1CCC(=O)C(C=O)C1 | NC(=O)C1CCC(O)=C(C=O)C1 | -3.9 | -3.4 |